**Computed conformers (gas phase, atoms numbered as in the SMILES, hydrogens last, ±0.4 kJ/mol)**

**O=C(N[C@H]1CCCNNC1)[C@@H]1CCNCSC1**

conformer: shape, ΔE (kJ/mol)
- 1: O1-C2-N3-C4 0°; C2-N3-C4-C5 158°; O1-C2-C11-C12 -103°, 0.00
- 2: O1-C2-N3-C4 -1°; C2-N3-C4-C5 157°; O1-C2-C11-C12 60°, 0.57
- 3: O1-C2-N3-C4 4°; C2-N3-C4-C5 85°; O1-C2-C11-C12 -121°, 0.77
- 4: O1-C2-N3-C4 2°; C2-N3-C4-C5 -62°; O1-C2-C11-C12 57°, 4.82
- 5: O1-C2-N3-C4 -6°; C2-N3-C4-C5 162°; O1-C2-C11-C12 79°, 6.24

**CC(C)(C)CC(=N)O**

- 1: C1-C2-C5-C6 62°; C2-C5-C6-N7 -90°; C5-C6-O8-H21 -179°, 0.00
- 2: C1-C2-C5-C6 -60°; C2-C5-C6-N7 -92°; C5-C6-O8-H21 -179°, 14.53
- 3: C1-C2-C5-C6 -179°; C2-C5-C6-N7 -96°; C5-C6-O8-H21 -1°, 14.92
- 4: C1-C2-C5-C6 62°; C2-C5-C6-N7 -93°; C5-C6-O8-H21 1°, 24.81

**NC[C@]1(OC(F)(F)F)CO[C@H](F)C[C@H](N)S1**

- 1: H17-N1-C2-C3 72°; N1-C2-C3-O4 -67°; C2-C3-O4-C5 -50°; C3-O4-C5-F6 -166°; C13-C14-N15-H27 -179°, 0.00
- 2: H17-N1-C2-C3 148°; N1-C2-C3-O4 58°; C2-C3-O4-C5 48°; C3-O4-C5-F6 163°; C13-C14-N15-H27 -176°, 2.79
- 3: H17-N1-C2-C3 74°; N1-C2-C3-O4 177°; C2-C3-O4-C5 -169°; C3-O4-C5-F6 -167°; C13-C14-N15-H27 52°, 6.69
- 4: H17-N1-C2-C3 172°; N1-C2-C3-O4 59°; C2-C3-O4-C5 -170°; C3-O4-C5-F6 -165°; C13-C14-N15-H27 -44°, 9.53
- 5: H17-N1-C2-C3 -82°; N1-C2-C3-O4 66°; C2-C3-O4-C5 46°; C3-O4-C5-F6 44°; C13-C14-N15-H27 -66°; hydrogen bond N15-H···O10 2.21 Å, 10.95

**C#CCO[SiH2]C(=O)OC**

- 1: C2-C3-O4-Si5 -52°; C3-O4-Si5-C6 -52°; O4-Si5-C6-O7 4°; Si5-C6-O8-C9 -180°, 0.00
- 2: C2-C3-O4-Si5 -35°; C3-O4-Si5-C6 -49°; O4-Si5-C6-O7 174°; Si5-C6-O8-C9 179°, 1.26
- 3: C2-C3-O4-Si5 168°; C3-O4-Si5-C6 62°; O4-Si5-C6-O7 -20°; Si5-C6-O8-C9 178°, 4.85
- 4: C2-C3-O4-Si5 160°; C3-O4-Si5-C6 60°; O4-Si5-C6-O7 -18°; Si5-C6-O8-C9 177°, 4.87
- 5: C2-C3-O4-Si5 -94°; C3-O4-Si5-C6 41°; O4-Si5-C6-O7 -71°; Si5-C6-O8-C9 -176°, 8.43